Molecules relaxed and distorted, calculated positions (Å). Atoms in the order of the SMILES, hydrogens last

COOC(=O)CCN

Relaxed:
atom x y z
C1 1.275 2.481 1.327
O2 2.036 1.717 0.404
O3 1.104 1.202 -0.566
C4 0.638 -0.025 -0.192
O5 0.884 -0.557 0.852
C6 -0.224 -0.571 -1.300
C7 -0.970 -1.816 -0.857
N8 -1.893 -1.487 0.225
H9 0.742 3.281 0.814
H10 2.019 2.900 1.999
H11 0.587 1.847 1.882
H12 -0.923 0.205 -1.611
H13 0.429 -0.784 -2.149
H14 -0.246 -2.592 -0.592
H15 -1.552 -2.182 -1.702
H16 -2.538 -2.248 0.379
H17 -1.368 -1.371 1.083

39.0 kJ/mol higher:
atom x y z
C1 1.300 2.423 1.312
O2 2.034 1.725 0.423
O3 1.099 1.188 -0.550
C4 0.621 -0.050 -0.176
O5 0.927 -0.563 0.863
C6 -0.259 -0.554 -1.279
C7 -0.969 -1.800 -0.836
N8 -1.906 -1.477 0.201
H9 0.723 3.262 0.808
H10 2.006 2.891 1.974
H11 0.587 1.833 1.868
H12 -0.916 0.186 -1.634
H13 0.387 -0.764 -2.164
H14 -0.241 -2.618 -0.625
H15 -1.545 -2.141 -1.696
H16 -2.502 -2.219 0.367
H17 -1.380 -1.409 1.142

S/C=N/CC1CC1

18.3 kJ/mol higher:
atom x y z
S1 -2.405 -1.245 2.733
C2 -1.460 -0.176 1.761
N3 -0.211 -0.339 1.519
C4 0.428 0.601 0.660
C5 0.983 -0.081 -0.517
C6 1.147 0.631 -1.817
C7 0.047 -0.346 -1.680
H8 -1.361 -2.012 3.118
H9 -2.012 0.605 1.267
H10 1.273 1.062 1.215
H11 -0.240 1.403 0.331
H12 1.718 -0.903 -0.300
H13 0.899 1.687 -1.832
H14 2.026 0.389 -2.403
H15 -0.960 -0.039 -1.640
H16 0.206 -1.297 -2.235

Relaxed:
atom x y z
S1 -2.411 -1.233 2.758
C2 -1.451 -0.185 1.734
N3 -0.209 -0.333 1.553
C4 0.438 0.606 0.649
C5 0.984 -0.115 -0.551
C6 1.166 0.650 -1.829
C7 0.068 -0.373 -1.709
H8 -1.380 -2.018 3.097
H9 -2.043 0.611 1.272
H10 1.252 1.084 1.196
H11 -0.253 1.393 0.315
H12 1.712 -0.881 -0.328
H13 0.881 1.692 -1.831
H14 2.017 0.412 -2.447
H15 -0.947 -0.009 -1.628
H16 0.175 -1.299 -2.252